Geometry and vibrations of C1CC[C@H]2[C@H](OC1)OC[C@@H]1CCN[C@@H]12, C11H19NO2, calculated (isolated molecules, Å, at the energy minimum)

33
C1CC[C@H]2[C@H](OC1)OC[C@@H]1CCN[C@@H]12
C 0.005 3.132 -1.309
C -0.031 1.857 -2.153
C -0.754 0.691 -1.474
C -0.032 0.079 -0.280
C 0.335 1.141 0.753
O 1.439 1.864 0.254
C 1.114 3.147 -0.254
O 0.655 0.608 2.008
C 1.096 -0.742 1.961
C -0.070 -1.637 1.582
C 0.302 -3.060 1.163
C -0.828 -3.420 0.212
N -0.970 -2.190 -0.566
C -0.823 -1.055 0.359
H 0.151 4.003 -1.951
H -0.971 3.266 -0.836
H -0.549 2.076 -3.088
H 0.985 1.557 -2.417
H -1.745 1.034 -1.152
H -0.916 -0.102 -2.205
H 0.910 -0.345 -0.640
H -0.498 1.829 0.935
H 2.042 3.508 -0.694
H 0.845 3.818 0.568
H 1.924 -0.852 1.254
H 1.472 -0.970 2.955
H -0.756 -1.676 2.430
H 1.247 -3.060 0.617
H 0.387 -3.743 2.006
H -1.729 -3.673 0.788
H -0.593 -4.259 -0.441
H -1.846 -2.156 -1.066
H -1.798 -0.667 0.681

Frequencies (harmonic, cm-1): 48, 82, 138, 162, 189, 240, 273, 297, 319, 327, 387, 404, 438, 439, 512, 555, 586, 601, 607, 649, 800, 823, 832, 871, 903, 908, 914, 953, 961, 971, 995, 1008, 1022, 1043, 1075, 1089, 1095, 1112, 1131, 1132, 1154, 1160, 1179, 1192, 1196, 1225, 1236, 1248, 1261, 1276, 1291, 1302, 1307, 1310, 1346, 1352, 1365, 1371, 1378, 1390, 1393, 1396, 1408, 1414, 1417, 1430, 1444, 1488, 1493, 1494, 1503, 1516, 1524, 1528, 2967, 2976, 2997, 3005, 3015, 3026, 3034, 3034, 3046, 3048, 3058, 3069, 3074, 3081, 3090, 3104, 3111, 3116, 3558
Zero-point energy: 187.7 kcal/mol
Entropy at 298.15 K (vibrations below 60 cm^-1 counted as 60): 443.7 J/(mol K)
Rotational constants (GHz): 1.372, 0.506, 0.397